Distorted molecules, computed positions (Å), displacements from the relaxed shape (Å), forces (eV/Å, ±0.009) and work on the way back, half of force times distance (eV). Atoms in the order of the SMILES, hydrogens last

O=C(O)C1=C[C@H]1CCl:

| atom | x (Å) | y (Å) | z (Å) | dx (Å) | dy (Å) | dz (Å) | Fx (eV/Å) | Fy (eV/Å) | Fz (eV/Å) | work (eV) |
| --- | --- | --- | --- | --- | --- | --- | --- | --- | --- | --- |
| O1 | -0.04 | -2.56 | 0.12 | 0.01 | 0.03 | 0.07 | -0.75 | 3.17 | -0.38 | -0.03 |
| C2 | -0.66 | -1.55 | 0.57 | -0.01 | 0.14 | -0.02 | 2.77 | -7.88 | -1.42 | 0.55 |
| O3 | -1.34 | -1.76 | 1.61 | 0.13 | 0.11 | -0.03 | -3.63 | -2.12 | 4.45 | 0.42 |
| C4 | -0.72 | -0.27 | 0.10 | -0.14 | 0.02 | -0.09 | 1.76 | -1.90 | -1.63 | 0.07 |
| C5 | -0.87 | 0.93 | 0.31 | 0.05 | -0.02 | -0.06 | -6.02 | 8.82 | 5.64 | 0.41 |
| C6 | -0.02 | 0.74 | -0.75 | -0.02 | 0.06 | 0.04 | 0.33 | -2.52 | -4.87 | 0.18 |
| C7 | 1.36 | 1.00 | -0.69 | -0.09 | -0.05 | 0.03 | 4.70 | 0.58 | 1.10 | 0.21 |
| Cl8 | 1.57 | 2.68 | -1.10 | -0.11 | -0.09 | 0.06 | 0.22 | 2.08 | -0.61 | 0.12 |
| H9 | -1.47 | -2.77 | 1.83 | -0.02 | 0.05 | -0.01 | 0.98 | 3.05 | -1.05 | -0.07 |
| H10 | -1.47 | 1.81 | 0.92 | 0.00 | 0.11 | 0.01 | 1.85 | -2.55 | -1.57 | 0.15 |
| H11 | -0.32 | 0.72 | -1.80 | 0.10 | 0.01 | 0.00 | -0.60 | 0.46 | 0.20 | 0.03 |
| H12 | 1.84 | 0.99 | 0.29 | 0.01 | 0.06 | 0.00 | -0.59 | -0.67 | -0.07 | 0.02 |
| H13 | 2.08 | 0.52 | -1.38 | 0.03 | 0.05 | 0.03 | -1.02 | -0.52 | 0.23 | 0.02 |

Sum of the work: 2.08 eV. Energy above the relaxed shape: 2.17 eV

Nc1ccc(CF)o1:

| atom | x (Å) | y (Å) | z (Å) | dx (Å) | dy (Å) | dz (Å) | Fx (eV/Å) | Fy (eV/Å) | Fz (eV/Å) | work (eV) |
| --- | --- | --- | --- | --- | --- | --- | --- | --- | --- | --- |
| N1 | -2.26 | 1.13 | -0.82 | -0.14 | -0.15 | 0.09 | 7.43 | 12.89 | -1.31 | 1.55 |
| C2 | -0.93 | 0.86 | -0.63 | -0.08 | 0.03 | -0.06 | 2.35 | -2.90 | 2.07 | 0.20 |
| C3 | 0.43 | 1.23 | -0.85 | 0.03 | -0.08 | -0.10 | -2.90 | 4.91 | -2.21 | 0.13 |
| C4 | 1.31 | 0.46 | -0.09 | 0.04 | 0.06 | -0.04 | -0.98 | -1.59 | 0.70 | 0.08 |
| C5 | 0.55 | -0.48 | 0.47 | 0.07 | 0.08 | 0.00 | -3.60 | -2.21 | 1.03 | 0.21 |
| C6 | 0.72 | -1.82 | 1.23 | -0.01 | -0.03 | -0.04 | 0.09 | 3.45 | 0.83 | 0.07 |
| F7 | 2.07 | -1.93 | 1.43 | -0.02 | 0.00 | -0.02 | 1.09 | -0.50 | 0.01 | 0.01 |
| O8 | -0.91 | -0.22 | 0.19 | -0.07 | 0.09 | 0.02 | 4.01 | -1.14 | 0.55 | 0.19 |
| H9 | -2.81 | 0.50 | -1.09 | -0.08 | -0.03 | 0.10 | -5.34 | -6.97 | -3.21 | -0.16 |
| H10 | -2.08 | 1.99 | -1.62 | 0.01 | 0.00 | 0.00 | -2.01 | -3.03 | 2.67 | 0.01 |
| H11 | 0.69 | 2.25 | -1.30 | 0.01 | 0.06 | 0.00 | -0.35 | -1.88 | 0.41 | 0.06 |
| H12 | 2.35 | 0.47 | 0.04 | 0.01 | 0.03 | 0.01 | 0.98 | 0.35 | -0.26 | -0.01 |
| H13 | 0.31 | -1.66 | 2.27 | 0.05 | 0.07 | 0.02 | -0.22 | -0.81 | -1.34 | 0.05 |
| H14 | 0.39 | -2.64 | 0.63 | 0.03 | 0.03 | -0.12 | -0.55 | -0.57 | 0.07 | 0.02 |

Sum of the work: 2.41 eV. Energy above the relaxed shape: 2.54 eV

O=C(CCl)C[C@H](O)c1ccc(C(F)(F)F)cc1:

| atom | x (Å) | y (Å) | z (Å) | dx (Å) | dy (Å) | dz (Å) | Fx (eV/Å) | Fy (eV/Å) | Fz (eV/Å) | work (eV) |
| --- | --- | --- | --- | --- | --- | --- | --- | --- | --- | --- |
| O1 | -0.48 | 1.66 | -3.71 | -0.09 | 0.02 | -0.05 | 5.03 | -3.01 | 5.01 | 0.38 |
| C2 | 0.62 | 1.17 | -2.90 | 0.01 | -0.03 | 0.24 | -2.92 | 5.27 | -12.43 | 1.59 |
| C3 | 1.89 | 1.20 | -3.80 | -0.03 | -0.01 | 0.10 | 1.72 | 0.72 | -1.27 | 0.09 |
| Cl4 | 2.64 | -0.48 | -4.11 | 0.07 | -0.04 | -0.04 | -0.75 | 1.03 | 0.42 | 0.06 |
| C5 | 0.73 | 1.01 | -1.60 | 0.11 | 0.34 | 0.13 | -9.06 | -14.77 | -2.90 | 3.20 |
| C6 | -0.84 | 0.48 | -1.12 | -0.07 | -0.10 | 0.00 | 3.86 | 5.48 | 4.97 | 0.41 |
| O7 | -1.41 | 1.80 | -1.08 | -0.04 | -0.05 | -0.04 | -0.69 | -3.06 | 14.35 | 0.20 |
| C8 | -0.73 | -0.09 | 0.34 | -0.03 | -0.08 | 0.07 | -0.26 | 5.27 | -4.19 | 0.35 |
| C9 | -0.48 | -1.37 | 0.40 | 0.00 | 0.01 | -0.02 | 0.33 | -5.96 | 0.74 | 0.04 |
| C10 | -0.38 | -2.00 | 1.63 | -0.01 | -0.06 | -0.06 | 0.65 | 1.47 | 5.63 | 0.22 |
| C11 | -0.37 | -1.10 | 2.90 | 0.11 | 0.02 | 0.09 | -3.14 | -1.34 | -5.42 | 0.43 |
| C12 | -0.48 | -1.80 | 4.25 | -0.16 | -0.07 | 0.08 | 6.29 | 7.79 | -1.53 | 0.84 |
| F13 | -0.85 | -0.94 | 5.20 | -0.01 | 0.02 | 0.07 | -1.75 | -0.51 | 0.37 | -0.02 |
| F14 | 0.88 | -1.86 | 4.53 | -0.09 | 0.05 | 0.05 | 0.32 | -1.33 | 0.57 | 0.03 |
| F15 | -0.96 | -2.90 | 4.27 | -0.05 | 0.02 | 0.01 | -3.09 | -5.36 | 0.77 | -0.03 |
| C16 | -0.68 | 0.26 | 2.61 | 0.02 | 0.02 | -0.06 | 1.36 | -1.06 | 6.35 | 0.19 |
| C17 | -0.73 | 0.80 | 1.40 | 0.08 | 0.00 | 0.01 | -0.97 | 1.97 | -1.56 | 0.05 |
| H18 | 2.76 | 1.80 | -3.36 | 0.10 | 0.00 | 0.01 | -1.26 | -0.89 | 0.10 | 0.06 |
| H19 | 1.81 | 1.68 | -4.85 | 0.07 | 0.06 | 0.05 | -0.73 | -1.13 | 1.86 | 0.01 |
| H20 | 1.19 | 1.48 | -1.00 | -0.05 | 0.14 | 0.12 | 6.17 | 6.04 | 8.03 | -0.75 |
| H21 | 1.05 | -0.35 | -1.71 | -0.07 | -0.05 | 0.01 | 0.45 | 3.54 | 0.48 | 0.10 |
| H22 | -1.45 | -0.01 | -1.74 | -0.07 | 0.07 | 0.00 | -1.04 | -2.65 | -2.54 | 0.06 |
| H23 | -1.41 | 1.93 | -1.87 | 0.07 | -0.22 | 0.08 | -0.62 | 3.50 | -14.43 | 0.98 |
| H24 | -0.47 | -2.05 | -0.47 | -0.06 | -0.03 | -0.02 | -0.07 | 0.79 | 0.21 | 0.01 |
| H25 | -0.29 | -3.06 | 1.96 | -0.07 | -0.06 | 0.15 | 0.04 | 0.67 | -1.47 | 0.13 |
| H26 | -0.75 | 0.91 | 3.55 | 0.05 | 0.04 | 0.01 | -0.05 | -0.76 | -1.51 | 0.02 |
| H27 | -0.90 | 1.92 | 1.36 | 0.10 | 0.07 | 0.09 | 0.19 | -1.70 | -0.59 | 0.08 |

Sum of the work: 8.73 eV. Energy above the relaxed shape: 9.08 eV

COP(=O)(OC)[C@H](C)C[N+](=O)[O-]:

| atom | x (Å) | y (Å) | z (Å) | dx (Å) | dy (Å) | dz (Å) | Fx (eV/Å) | Fy (eV/Å) | Fz (eV/Å) | work (eV) |
| --- | --- | --- | --- | --- | --- | --- | --- | --- | --- | --- |
| C1 | -2.57 | 1.65 | -0.60 | -0.04 | -0.02 | -0.02 | 2.32 | 0.75 | -0.46 | 0.05 |
| O2 | -1.28 | 1.27 | -0.05 | 0.01 | 0.06 | -0.03 | 0.06 | 0.72 | 0.37 | -0.02 |
| P3 | -0.58 | 0.02 | -0.61 | 0.06 | 0.12 | -0.01 | -0.30 | -3.11 | 0.64 | 0.20 |
| O4 | -0.41 | -0.12 | -2.06 | 0.09 | 0.05 | 0.00 | 0.14 | 0.42 | -0.38 | -0.02 |
| O5 | -1.52 | -1.14 | 0.02 | 0.03 | 0.09 | 0.00 | 0.07 | -1.57 | -1.64 | 0.07 |
| C6 | -1.57 | -2.52 | -0.70 | 0.00 | 0.01 | -0.10 | -0.45 | 1.21 | 3.43 | 0.17 |
| C7 | 0.96 | -0.21 | 0.33 | 0.04 | -0.05 | 0.03 | -0.15 | 3.11 | -0.51 | 0.09 |
| C8 | 0.76 | 0.01 | 1.85 | 0.00 | 0.00 | 0.05 | 1.82 | -1.08 | -2.78 | 0.07 |
| C9 | 1.95 | 0.88 | -0.32 | 0.08 | 0.02 | 0.00 | -3.47 | -1.89 | 0.65 | 0.16 |
| N10 | 3.18 | 0.80 | 0.34 | -0.05 | 0.09 | 0.06 | 0.65 | -5.25 | -2.28 | 0.32 |
| O11 | 3.67 | -0.32 | 0.34 | -0.04 | 0.09 | 0.02 | -0.04 | -2.14 | 0.14 | 0.09 |
| O12 | 3.77 | 1.69 | 0.72 | -0.01 | -0.04 | 0.03 | 2.45 | 6.79 | 2.62 | 0.11 |
| H13 | -2.71 | 2.61 | -0.18 | 0.00 | -0.05 | 0.00 | -0.39 | 1.12 | -0.07 | 0.03 |
| H14 | -3.29 | 1.01 | -0.24 | 0.05 | 0.01 | 0.06 | -1.74 | -1.73 | 0.71 | 0.03 |
| H15 | -2.48 | 1.62 | -1.67 | -0.03 | -0.10 | 0.00 | -0.29 | 0.22 | -0.25 | 0.01 |
| H16 | -0.70 | -3.08 | -0.40 | -0.04 | -0.01 | -0.06 | 0.58 | 0.00 | 0.07 | 0.01 |
| H17 | -2.43 | -3.02 | -0.22 | 0.00 | 0.03 | -0.02 | 0.32 | 0.50 | -0.55 | -0.01 |
| H18 | -1.63 | -2.46 | -1.73 | 0.01 | -0.03 | -0.05 | -0.26 | 0.57 | -1.58 | -0.03 |
| H19 | 1.33 | -1.16 | 0.08 | 0.01 | 0.00 | 0.00 | 0.41 | -1.20 | -0.28 | 0.00 |
| H20 | 0.09 | -0.67 | 2.21 | 0.04 | 0.03 | 0.01 | -1.91 | -1.72 | 0.98 | 0.06 |
| H21 | 1.68 | -0.13 | 2.35 | -0.04 | 0.02 | 0.05 | 1.13 | 0.06 | 0.62 | 0.01 |
| H22 | 0.41 | 0.96 | 1.93 | 0.00 | -0.06 | -0.11 | -1.02 | 2.90 | 0.87 | 0.13 |
| H23 | 2.00 | 0.69 | -1.36 | 0.01 | 0.00 | 0.02 | 0.73 | -0.49 | -0.88 | 0.01 |
| H24 | 1.56 | 1.84 | -0.24 | 0.00 | -0.04 | -0.12 | -0.66 | 1.82 | 0.56 | 0.07 |

Sum of the work: 1.60 eV. Energy above the relaxed shape: 1.54 eV

C=C[C@H](O/C=C\C(=C)C)C(F)F:

| atom | x (Å) | y (Å) | z (Å) | dx (Å) | dy (Å) | dz (Å) | Fx (eV/Å) | Fy (eV/Å) | Fz (eV/Å) | work (eV) |
| --- | --- | --- | --- | --- | --- | --- | --- | --- | --- | --- |
| C1 | -1.64 | -1.27 | 1.64 | 0.08 | 0.01 | -0.05 | -4.63 | -4.97 | 1.31 | 0.24 |
| C2 | -1.25 | -0.33 | 2.41 | -0.02 | -0.08 | 0.03 | 1.65 | 2.80 | 0.44 | 0.12 |
| C3 | -0.22 | 0.55 | 1.78 | -0.01 | -0.15 | -0.06 | 3.01 | 6.37 | 2.62 | 0.57 |
| O4 | 0.34 | 0.49 | 0.47 | 0.19 | 0.07 | -0.03 | -3.10 | -0.63 | 0.02 | 0.32 |
| C5 | -0.65 | 0.94 | -0.41 | 0.05 | 0.00 | 0.02 | -0.82 | 1.18 | 0.18 | 0.02 |
| C6 | -0.54 | 0.73 | -1.74 | 0.06 | 0.03 | 0.01 | -4.66 | 3.85 | 1.39 | 0.08 |
| C7 | 0.35 | 0.00 | -2.40 | -0.02 | 0.12 | 0.07 | 5.45 | -4.79 | -5.36 | 0.53 |
| C8 | 0.31 | -0.15 | -3.83 | 0.01 | 0.04 | -0.03 | -1.46 | 1.40 | 3.34 | 0.03 |
| C9 | 1.52 | -0.85 | -1.61 | 0.10 | 0.04 | 0.10 | -6.04 | -3.49 | -5.19 | 0.63 |
| C10 | 1.21 | 0.67 | 2.66 | 0.12 | 0.07 | 0.04 | -6.30 | -5.16 | -2.07 | 0.60 |
| F11 | 0.86 | 0.89 | 3.88 | 0.03 | 0.11 | -0.06 | -0.79 | 0.38 | 3.73 | 0.10 |
| F12 | 1.97 | 1.56 | 2.30 | 0.03 | -0.02 | 0.06 | 3.78 | 4.41 | -2.39 | 0.06 |
| H13 | -1.33 | -1.37 | 0.65 | 0.07 | 0.11 | -0.02 | 0.60 | -0.43 | -1.31 | -0.01 |
| H14 | -2.46 | -2.03 | 2.09 | 0.00 | -0.09 | -0.03 | 1.92 | 1.70 | -1.50 | 0.05 |
| H15 | -1.70 | -0.06 | 3.40 | -0.14 | 0.00 | 0.01 | 0.82 | -0.29 | -0.83 | 0.06 |
| H16 | -0.57 | 1.74 | 1.82 | -0.02 | 0.01 | -0.12 | 0.38 | -2.71 | 0.37 | 0.04 |
| H17 | -1.54 | 1.62 | -0.01 | -0.05 | 0.05 | 0.03 | 2.27 | -1.67 | -0.55 | 0.11 |
| H18 | -1.33 | 1.31 | -2.35 | 0.02 | 0.11 | 0.00 | 1.23 | -1.13 | 1.00 | 0.05 |
| H19 | 1.02 | -0.76 | -4.39 | 0.02 | 0.02 | -0.02 | -0.31 | 0.29 | 0.13 | 0.00 |
| H20 | -0.57 | 0.41 | -4.28 | -0.12 | 0.05 | 0.07 | 1.30 | -0.86 | -0.11 | 0.10 |
| H21 | 1.99 | -0.16 | -1.12 | -0.06 | 0.05 | 0.01 | 3.36 | 3.30 | 3.44 | 0.00 |
| H22 | 0.87 | -1.58 | -1.08 | -0.09 | 0.00 | -0.07 | 1.10 | 0.58 | 0.38 | 0.06 |
| H23 | 2.05 | -1.42 | -2.40 | 0.01 | 0.02 | 0.00 | 0.05 | 0.69 | 0.70 | -0.01 |
| H24 | 1.57 | -0.32 | 2.52 | -0.02 | 0.04 | 0.04 | 1.21 | -0.82 | 0.25 | 0.02 |

Sum of the work: 3.79 eV. Energy above the relaxed shape: 3.76 eV